**Computed bonds broken and formed (gas phase, 298.15 K, bond dissociation enthalpies in kcal/mol, from a machine-learned potential, ±0.5 kcal/mol)**

NCc1ccc(CO)cc1 + chloromethane, CCl -> CCc1ccc(CO)cc1 + NCl; broken C-N in NCc1ccc(CO)cc1 72.8, C-Cl in chloromethane, CCl 83.6; formed C-C in CCc1ccc(CO)cc1 77.3, N-Cl in NCl 61.3; ΔH 156.4 - 138.6 = 17.8 kcal/mol

NCc1ccc(O[N+](=O)[O-])cc1 + chlorine, ClCl -> hydrogen chloride, Cl + NCc1ccc(O[N+](=O)[O-])cc1Cl; broken H-C in NCc1ccc(O[N+](=O)[O-])cc1 113.0, Cl-Cl in chlorine, ClCl 57.8; formed H-Cl in hydrogen chloride, Cl 103.0, C-Cl in NCc1ccc(O[N+](=O)[O-])cc1Cl 96.7; ΔH 170.8 - 199.7 = -28.9 kcal/mol

(4-aminophenyl)oxirane, Nc1ccc(C2CO2)cc1 + chloromethane, CCl -> (4-methylphenyl)oxirane, Cc1ccc(C2CO2)cc1 + NCl; broken C-N in (4-aminophenyl)oxirane, Nc1ccc(C2CO2)cc1 104.3, C-Cl in chloromethane, CCl 83.6; formed C-C in (4-methylphenyl)oxirane, Cc1ccc(C2CO2)cc1 103.4, N-Cl in NCl 61.3; ΔH 187.9 - 164.7 = 23.2 kcal/mol

Nc1ccc(C=O)cc1 + water, O -> O=Cc1ccc(O)cc1 + ammonia, N; broken C-N in Nc1ccc(C=O)cc1 106.1, O-H in water, O 118.6; formed C-O in O=Cc1ccc(O)cc1 112.6, N-H in ammonia, N 107.2; ΔH 224.7 - 219.8 = 4.9 kcal/mol